# Isomers (calculated, isolated molecules, 298.15 K)

## C11H20N2 (±0.6 kcal/mol)

| isomer | enthalpy above the lowest of these (kcal/mol) |
| --- | --- |
| C1CN[C@]23CCCC[C@@H]2NC[C@@H]3C1 | 0.0 |
| C1C[C@H]2CCN[C@H]3CCN[C@H]3[C@@H]2C1 | 6.2 |
| C1C[C@H]2CCNC[C@H]3CCN[C@@]23C1 | 7.0 |

## C7H11BrO2 (±0.2 kcal/mol)

| isomer | enthalpy above the lowest of these (kcal/mol) |
| --- | --- |
| Br[C@H](CC[C@H]1CO1)[C@@H]1CO1 | 0.0 |
| Br[C@H](CC[C@@H]1CO1)[C@@H]1CO1 | 0.5 |
| Br[C@H](CC[C@@H]1CO1)[C@H]1CO1 | 1.0 |
| Br[C@H](CC[C@H]1CO1)[C@H]1CO1 | 1.2 |

## C18H36N2O2SSi (±1 kcal/mol)

| isomer | enthalpy above the lowest of these (kcal/mol) |
| --- | --- |
| C[Si](C)(C)[C@H]1[C@@H]2CCCC[C@]2(CCC2CCCC2)N[C@@H]1S(N)(=O)=O | 0.0 |
| CSCC(=O)[C@H]1CC[C@](NN)(O[C@H]2CCC[C@@H]([Si](C)(C)C)CC2)C1 | 36.6 |